Dissociation curves (calculated, gas phase, molecules kept rigid in the shapes that they have in contact, zero with the same shapes far apart, from a machine-learned potential, ±0.1 kcal/mol):

**N#C[C@@H](O)CF and C=O, H···O**

{"distance_angstrom": 1.46, "energy_kcal_per_mol": -3.7}
{"distance_angstrom": 1.66, "energy_kcal_per_mol": -8.7}
{"distance_angstrom": 1.86, "energy_kcal_per_mol": -9.8}
{"distance_angstrom": 2.06, "energy_kcal_per_mol": -9.2}
{"distance_angstrom": 2.26, "energy_kcal_per_mol": -8.1}
{"distance_angstrom": 2.56, "energy_kcal_per_mol": -6.2}
{"distance_angstrom": 2.86, "energy_kcal_per_mol": -4.7}
{"distance_angstrom": 3.36, "energy_kcal_per_mol": -3.0}
{"distance_angstrom": 3.86, "energy_kcal_per_mol": -2.0}
{"distance_angstrom": 4.86, "energy_kcal_per_mol": -1.0}
{"distance_angstrom": 5.86, "energy_kcal_per_mol": -0.5}
{"distance_angstrom": 7.86, "energy_kcal_per_mol": -0.2}

**[OH3+] and c1ccccc1, H···C**

{"distance_angstrom": 1.52, "energy_kcal_per_mol": -18.1}
{"distance_angstrom": 1.72, "energy_kcal_per_mol": -26.1}
{"distance_angstrom": 1.92, "energy_kcal_per_mol": -28.0}
{"distance_angstrom": 2.12, "energy_kcal_per_mol": -26.8}
{"distance_angstrom": 2.32, "energy_kcal_per_mol": -24.3}
{"distance_angstrom": 2.62, "energy_kcal_per_mol": -20.0}
{"distance_angstrom": 2.92, "energy_kcal_per_mol": -16.0}
{"distance_angstrom": 3.42, "energy_kcal_per_mol": -11.1}
{"distance_angstrom": 3.92, "energy_kcal_per_mol": -7.9}
{"distance_angstrom": 4.92, "energy_kcal_per_mol": -4.3}
{"distance_angstrom": 5.92, "energy_kcal_per_mol": -2.4}
{"distance_angstrom": 7.92, "energy_kcal_per_mol": -1.0}

**F/C=C/S and N#Cc1ccccc1, S···C**

{"distance_angstrom": 3.27, "energy_kcal_per_mol": -3.3}
{"distance_angstrom": 3.47, "energy_kcal_per_mol": -5.0}
{"distance_angstrom": 3.67, "energy_kcal_per_mol": -5.3}
{"distance_angstrom": 3.87, "energy_kcal_per_mol": -5.1}
{"distance_angstrom": 4.07, "energy_kcal_per_mol": -4.6}
{"distance_angstrom": 4.37, "energy_kcal_per_mol": -3.7}
{"distance_angstrom": 4.67, "energy_kcal_per_mol": -3.0}
{"distance_angstrom": 5.17, "energy_kcal_per_mol": -2.0}
{"distance_angstrom": 5.67, "energy_kcal_per_mol": -1.3}
{"distance_angstrom": 6.67, "energy_kcal_per_mol": -0.7}
{"distance_angstrom": 7.67, "energy_kcal_per_mol": -0.4}
{"distance_angstrom": 9.67, "energy_kcal_per_mol": -0.2}

**CBCC(=O)O and C, B···C**

{"distance_angstrom": 2.88, "energy_kcal_per_mol": -1.1}
{"distance_angstrom": 3.08, "energy_kcal_per_mol": -2.0}
{"distance_angstrom": 3.28, "energy_kcal_per_mol": -2.2}
{"distance_angstrom": 3.48, "energy_kcal_per_mol": -2.1}
{"distance_angstrom": 3.68, "energy_kcal_per_mol": -1.8}
{"distance_angstrom": 3.98, "energy_kcal_per_mol": -1.4}
{"distance_angstrom": 4.28, "energy_kcal_per_mol": -1.0}
{"distance_angstrom": 4.78, "energy_kcal_per_mol": -0.6}
{"distance_angstrom": 5.28, "energy_kcal_per_mol": -0.3}
{"distance_angstrom": 6.28, "energy_kcal_per_mol": -0.1}
{"distance_angstrom": 7.28, "energy_kcal_per_mol": 0.0}
{"distance_angstrom": 9.28, "energy_kcal_per_mol": 0.0}

**Cln1cccc1 and Fc1ccccc1, Cl···C**

{"distance_angstrom": 3.23, "energy_kcal_per_mol": -2.6}
{"distance_angstrom": 3.43, "energy_kcal_per_mol": -4.1}
{"distance_angstrom": 3.63, "energy_kcal_per_mol": -4.4}
{"distance_angstrom": 3.83, "energy_kcal_per_mol": -4.2}
{"distance_angstrom": 4.03, "energy_kcal_per_mol": -3.8}
{"distance_angstrom": 4.33, "energy_kcal_per_mol": -3.0}
{"distance_angstrom": 4.63, "energy_kcal_per_mol": -2.3}
{"distance_angstrom": 5.13, "energy_kcal_per_mol": -1.4}
{"distance_angstrom": 5.63, "energy_kcal_per_mol": -0.8}
{"distance_angstrom": 6.63, "energy_kcal_per_mol": -0.3}
{"distance_angstrom": 7.63, "energy_kcal_per_mol": -0.1}
{"distance_angstrom": 9.63, "energy_kcal_per_mol": 0.0}

**C#CCCS and O=c1cc[nH]c(=O)[nH]1, S···H**

{"distance_angstrom": 2.11, "energy_kcal_per_mol": -7.3}
{"distance_angstrom": 2.31, "energy_kcal_per_mol": -9.6}
{"distance_angstrom": 2.51, "energy_kcal_per_mol": -10.1}
{"distance_angstrom": 2.71, "energy_kcal_per_mol": -9.8}
{"distance_angstrom": 2.91, "energy_kcal_per_mol": -9.1}
{"distance_angstrom": 3.21, "energy_kcal_per_mol": -7.7}
{"distance_angstrom": 3.51, "energy_kcal_per_mol": -6.4}
{"distance_angstrom": 4.01, "energy_kcal_per_mol": -4.5}
{"distance_angstrom": 4.51, "energy_kcal_per_mol": -3.1}
{"distance_angstrom": 5.51, "energy_kcal_per_mol": -1.4}
{"distance_angstrom": 6.51, "energy_kcal_per_mol": -0.6}
{"distance_angstrom": 8.51, "energy_kcal_per_mol": -0.2}